## Enthalpies of isomers, computed (isolated molecules, 298.15 K)

### C11H9FN2O (±3 kJ/mol)

isomer: ΔH relative to the lowest isomer listed (kJ/mol)
- NC(=O)c1ccc(-c2ccc(F)cc2)[nH]1: 0.0
- CC(=O)Nc1ncc(F)c2ccccc12: 14.8
- OCc1nccc(-c2ccc(F)cc2)n1: 78.2
- COc1nccc(-c2ccc(F)cc2)n1: 83.4
- FCc1nccc(Oc2ccccc2)n1: 114.4
- N#Cc1ccc(/C=N/C(=O)CCF)cc1: 128.2
- C[C@@H](CC#N)Oc1ccc(C#N)c(F)c1: 150.1
- Fc1ccc(-c2cc([C@@H]3CO3)n[nH]2)cc1: 232.0

### C5H9NO2S (±0.8 kJ/mol)

- C[S@@](=O)C/C=C\C(N)=O: 0.0
- C[S@@](=O)C/C=C/C(N)=O: 6.9

### C4BrClN4 (±1.9 kJ/mol)

- N#Cc1nnc(Br)c(Cl)n1: 0.0
- N#Cc1nnnc(Cl)c1Br: 69.3